# Electron affinities of radicals, calculated (gas phase, 298.15 K, ±0.5 kcal/mol)

radical                   anion                      electron affinity (kcal/mol)
CC(=O)Oc1nc([NH])c[nH]1   CC(=O)Oc1nc([NH-])c[nH]1   26.9
CC(C[NH])N=[N+]=[N-]      CC(C[NH-])N=[N+]=[N-]      27.5
CC(C)C(O)[C](O)C=O        CC(C)C(O)[C-](O)C=O        41.9
CC(=O)OC1=NC(N)=C[N]1     CC(=O)Oc1nc(N)c[n-]1       54.4
[NH]C(=N)Cc1ccc(Cl)cc1    N=C([NH-])Cc1ccc(Cl)cc1    56.1
[CH2]C(=O)Oc1nc(N)c[nH]1  [CH2-]C(=O)Oc1nc(N)c[nH]1  57.5
[CH2]C(=O)NC(N)=S         [CH2-]C(=O)NC(N)=S         61.0
COC(=O)[CH]C=O            COC(=O)[CH-]C=O            65.7
CC(=O)[N]C(N)=S           CC(=O)[N-]C(N)=S           66.7
CC(C)C([O])C(O)C=O        CC(C)C([O-])C(O)C=O        69.6
CC(C)C(O)C([O])C=O        CC(C)C(O)C([O-])C=O        71.2
CC(=O)NC([NH])=S          CC(=O)NC([NH-])=S          72.5